**Bonds broken and formed, computed (gas phase, 298.15 K, bond dissociation enthalpies in kJ/mol, ±2 kJ/mol)**

C=CSC(C=C)CC(=O)O + ammonia (N) → NC(=O)O + C=CSC(C)C=C
Broken: C-C in C=CSC(C=C)CC(=O)O 385, N-H in ammonia (N) 449
Formed: C-N in NC(=O)O 435, C-H in C=CSC(C)C=C 425
ΔH = 834 - 860 = -26 kJ/mol

C=CSC(C=C)CCO + ammonia (N) → ethanolamine (NCCO) + C=CCSC=C
Broken: C-C in C=CSC(C=C)CCO 302, N-H in ammonia (N) 449
Formed: C-N in ethanolamine (NCCO) 369, C-H in C=CCSC=C 344
ΔH = 751 - 713 = 38 kJ/mol